A relaxed molecule: calculated positions (Å); atoms in the order of the SMILES, hydrogens last

# CO/C(CCC#N)=N\CB(O)O

atom x y z
C1 -0.566 0.398 -2.499
O2 0.227 0.418 -1.314
C3 -0.322 -0.019 -0.129
C4 -1.534 -0.906 -0.208
C5 -2.113 -1.205 1.171
C6 -2.753 -0.025 1.754
N7 -3.293 0.905 2.178
N8 0.211 0.258 0.977
C9 1.390 1.119 1.034
B10 2.728 0.360 0.639
O11 3.783 0.405 1.495
O12 2.863 -0.316 -0.537
H13 -0.860 -0.615 -2.768
H14 -1.449 1.024 -2.385
H15 0.065 0.807 -3.282
H16 -2.303 -0.449 -0.833
H17 -1.253 -1.845 -0.691
H18 -1.325 -1.537 1.843
H19 -2.864 -1.990 1.094
H20 1.468 1.503 2.048
H21 1.275 1.975 0.359
H22 4.547 -0.052 1.136
H23 2.077 -0.214 -1.083